**Conformers of CC(C)(C)C/C=C\C(=O)CCN, computed (isolated molecules, atoms numbered as in the SMILES, hydrogens last, ±0.1 kcal/mol)**

conformer,shape,relative energy (kcal/mol)
1,C1-C2-C5-C6 176°; C2-C5-C6-C7 106°; C6-C7-C8-O9 -11°; C7-C8-C10-C11 -179°; C8-C10-C11-N12 67°,0.00
2,C1-C2-C5-C6 -65°; C2-C5-C6-C7 107°; C6-C7-C8-O9 -11°; C7-C8-C10-C11 -177°; C8-C10-C11-N12 65°,0.73
3,C1-C2-C5-C6 -180°; C2-C5-C6-C7 179°; C6-C7-C8-O9 0°; C7-C8-C10-C11 -178°; C8-C10-C11-N12 67°,0.75
4,C1-C2-C5-C6 -65°; C2-C5-C6-C7 102°; C6-C7-C8-O9 0°; C7-C8-C10-C11 175°; C8-C10-C11-N12 -65°,0.76
5,C1-C2-C5-C6 176°; C2-C5-C6-C7 102°; C6-C7-C8-O9 4°; C7-C8-C10-C11 79°; C8-C10-C11-N12 62°,1.53